Conformers (computed, isolated molecules, atoms numbered as in the SMILES, hydrogens last, machine-learned potential, ±0.4 kJ/mol)

COP(=O)(/C=C/O)OC:

| conformer | shape | energy above the lowest (kJ/mol) |
| --- | --- | --- |
| 1 | C1-O2-P3-O4 52°; O2-P3-C5-C6 -129°; C5-C6-O7-H15 -1°; O2-P3-O8-C9 168° | 0.0 |
| 2 | C1-O2-P3-O4 53°; O2-P3-C5-C6 -129°; C5-C6-O7-H15 -179°; O2-P3-O8-C9 169° | 2.7 |
| 3 | C1-O2-P3-O4 -45°; O2-P3-C5-C6 -129°; C5-C6-O7-H15 0°; O2-P3-O8-C9 170° | 3.4 |
| 4 | C1-O2-P3-O4 -47°; O2-P3-C5-C6 -128°; C5-C6-O7-H15 180°; O2-P3-O8-C9 171° | 5.9 |
| 5 | C1-O2-P3-O4 173°; O2-P3-C5-C6 98°; C5-C6-O7-H15 0°; O2-P3-O8-C9 159° | 13.1 |

C[C@@H]1CCN[C@](F)(C(=O)NC2CSC2)CN1:

| conformer | shape | energy above the lowest (kJ/mol) |
| --- | --- | --- |
| 1 | N5-C6-C8-O9 -84°; C6-C8-N10-C11 178°; C8-N10-C11-C12 154° | 0.0 |
| 2 | N5-C6-C8-O9 155°; C6-C8-N10-C11 -176°; C8-N10-C11-C12 127° | 3.2 |
| 3 | N5-C6-C8-O9 157°; C6-C8-N10-C11 -174°; C8-N10-C11-C12 99° | 3.6 |
| 4 | N5-C6-C8-O9 -82°; C6-C8-N10-C11 179°; C8-N10-C11-C12 143° | 6.1 |
| 5 | N5-C6-C8-O9 162°; C6-C8-N10-C11 -176°; C8-N10-C11-C12 114° | 9.1 |

C1C[C@@H]2NCS[C@@H]2O1:

| conformer | shape | energy above the lowest (kJ/mol) |
| --- | --- | --- |
| 1 | differs in other angles | 0.0 |
| 2 | differs in other angles | 5.4 |
| 3 | differs in other angles | 7.9 |
| 4 | differs in other angles | 24.4 |

C1C[C@@H]2NCS[C@H]2O1:

| conformer | shape | energy above the lowest (kJ/mol) |
| --- | --- | --- |
| 1 | differs in other angles | 0.0 |
| 2 | differs in other angles | 11.5 |

CC(=O)c1nsc2c1[C@@]1(Cl)[C@H](C2)[C@H](O)CC[C@@H]1Cl:

| conformer | shape | energy above the lowest (kJ/mol) |
| --- | --- | --- |
| 1 | C1-C2-C4-N5 47°; C11-C13-O14-H26 -48°; C8 on C9 equatorial; Cl10 on C9 axial; C12 on C11 equatorial; O14 on C13 axial; Cl18 on C17 equatorial | 0.0 |
| 2 | C1-C2-C4-N5 31°; C11-C13-O14-H26 -66° | 10.8 |
| 3 | C1-C2-C4-N5 46°; C11-C13-O14-H26 176°; C8 on C9 equatorial; Cl10 on C9 axial; C12 on C11 equatorial; O14 on C13 axial; Cl18 on C17 equatorial | 13.7 |

C#Cc1cc2c(Cl)cnc(NC(C)=O)c2c(CNC=O)c1C:

| conformer | shape | energy above the lowest (kJ/mol) |
| --- | --- | --- |
| 1 | N9-C10-N11-C12 -119°; C10-N11-C12-C13 161°; C15-C16-C17-N18 -116°; C16-C17-N18-C19 -130°; C17-N18-C19-O20 1°; hydrogen bond N18-H···O14 2.04 Å | 0.0 |
| 2 | N9-C10-N11-C12 -120°; C10-N11-C12-C13 165°; C15-C16-C17-N18 56°; C16-C17-N18-C19 -144°; C17-N18-C19-O20 2° | 8.2 |
| 3 | N9-C10-N11-C12 112°; C10-N11-C12-C13 -156°; C15-C16-C17-N18 -59°; C16-C17-N18-C19 -85°; C17-N18-C19-O20 -4° | 8.9 |
| 4 | N9-C10-N11-C12 30°; C10-N11-C12-C13 14°; C15-C16-C17-N18 -121°; C16-C17-N18-C19 63°; C17-N18-C19-O20 3°; hydrogen bond N11-H···O20 1.84 Å | 10.6 |